## Computed acidities of CC(C)CNC(=O)NCN (isolated molecules, 298.15 K, from a machine-learned potential, ±0.5 kcal/mol)

{"ion_formed": "CC(C)C[N-]C(=O)NCN", "atom": "N", "deprotonation_enthalpy_kcal_per_mol": 355.8}
{"ion_formed": "CC(C)CNC(=O)[N-]CN", "atom": "N", "deprotonation_enthalpy_kcal_per_mol": 356.2}
{"ion_formed": "CC(C)CNC(=O)NC[NH-]", "atom": "N", "deprotonation_enthalpy_kcal_per_mol": 374.5}